Calculated bond dissociation enthalpies of CC1CC(=O)N1 (gas phase, 298.15 K, ±1.8 kJ/mol)

bond  radicals formed        bond dissociation enthalpy (kJ/mol)
N-H   CC1CC(=O)[N]1 + [H]    455
C-H   [CH2]C1CC(=O)N1 + [H]  424
C-H   CC1[CH]C(=O)N1 + [H]   423
C-H   C[C]1CC(=O)N1 + [H]    405
C-C   [CH3] + O=C1C[CH]N1    376